Computed proton affinities (isolated molecules, 298.15 K, from a machine-learned potential, ±0.5 kcal/mol)

**OCBr**

| ion formed | atom | proton affinity (kcal/mol) |
| --- | --- | --- |
| [OH2+]CBr | O | 170.2 |

**CS(=O)C=CC(=O)Cc1ccc(Cl)cc1**

| ion formed | atom | proton affinity (kcal/mol) |
| --- | --- | --- |
| CS(=[OH+])C=CC(=O)Cc1ccc(Cl)cc1 | O | 218.5 |

**CCC1CC1COC**

| ion formed | atom | proton affinity (kcal/mol) |
| --- | --- | --- |
| CCC1CC1C[OH+]C | O | 199.4 |

**CC(C)(C)c1cnc(C(F)(F)F)nc1**

| ion formed | atom | proton affinity (kcal/mol) |
| --- | --- | --- |
| CC(C)(C)c1cnc(C(F)(F)F)[nH+]c1 | N | 210.9 |

**C=CC=NB(O)O**

| ion formed | atom | proton affinity (kcal/mol) |
| --- | --- | --- |
| C=CC=[NH+]B(O)O | N | 228.6 |
| C=CC=NB(O)[OH2+] | O | 187.9 |

**COC(=O)c1cc(CN)n[nH]1**

| ion formed | atom | proton affinity (kcal/mol) |
| --- | --- | --- |
| COC(=O)c1cc(C[NH3+])n[nH]1 | N | 223.8 |
| COC(=O)c1cc(CN)[nH+][nH]1 | N | 221.9 |
| COC(=[OH+])c1cc(CN)n[nH]1 | O | 199.6 |
| C[OH+]C(=O)c1cc(CN)n[nH]1 | O | 177.8 |